Deprotonation enthalpies (calculated, isolated molecules, 298.15 K, ±0.6 kcal/mol):

CS(=O)(=O)c1ccccc1S

| ion formed | atom | deprotonation enthalpy (kcal/mol) |
| --- | --- | --- |
| CS(=O)(=O)c1ccccc1[S-] | S | 328.6 |
| [CH2-]S(=O)(=O)c1ccccc1S | C | 357.8 |

CS(=O)(=O)c1ccccc1S(C)(=O)=O

| ion formed | atom | deprotonation enthalpy (kcal/mol) |
| --- | --- | --- |
| [CH2-]S(=O)(=O)c1ccccc1S(C)(=O)=O | C | 356.5 |

CS(=O)(=O)c1ccccc1[N+](=O)[O-]

| ion formed | atom | deprotonation enthalpy (kcal/mol) |
| --- | --- | --- |
| [CH2-]S(=O)(=O)c1ccccc1[N+](=O)[O-] | C | 355.8 |